Effects of one substituent (computed, isolated molecules, 298.15 K, from a machine-learned potential, ±0.5 kcal/mol)

Bond dissociation enthalpy:

| substituent | molecule | product | bond dissociation enthalpy (kcal/mol) |
| --- | --- | --- | --- |
| methylsulfonyl | CC(=O)CNC(C(=O)O)S(C)(=O)=O | CC(=O)C[N]C(C(=O)O)S(C)(=O)=O + [H] | 98.0 |
| vinyl | C=CC(NCC(C)=O)C(=O)O | C=CC([N]CC(C)=O)C(=O)O + [H] | 98.1 |
| tert-butyl | CC(=O)CNC(C(=O)O)C(C)(C)C | CC(=O)C[N]C(C(=O)O)C(C)(C)C + [H] | 98.3 |
| phenoxy | CC(=O)CNC(Oc1ccccc1)C(=O)O | CC(=O)C[N]C(Oc1ccccc1)C(=O)O + [H] | 98.5 |
| H | CC(=O)CNCC(=O)O | CC(=O)C[N]CC(=O)O + [H] | 98.5 |
| 2-hydroxyethyl | CC(=O)CNC(CCO)C(=O)O | CC(=O)C[N]C(CCO)C(=O)O + [H] | 98.6 |
| acetoxy | CC(=O)CNC(OC(C)=O)C(=O)O | CC(=O)C[N]C(OC(C)=O)C(=O)O + [H] | 100.5 |

| substituent | molecule | product | bond dissociation enthalpy (kcal/mol) |
| --- | --- | --- | --- |
| propynyl | CC#CCSSCS(C)(=O)=O | CC#C[CH]SSCS(C)(=O)=O + [H] | 86.3 |
| 4-chlorophenyl | CS(=O)(=O)CSSCc1ccc(Cl)cc1 | CS(=O)(=O)CSS[CH]c1ccc(Cl)cc1 + [H] | 87.5 |
| 4-nitrophenyl | CS(=O)(=O)CSSCc1ccc([N+](=O)[O-])cc1 | CS(=O)(=O)CSS[CH]c1ccc([N+](=O)[O-])cc1 + [H] | 87.6 |
| acetyl | CC(=O)CSSCS(C)(=O)=O | CC(=O)[CH]SSCS(C)(=O)=O + [H] | 89.0 |
| dimethylphosphino | CP(C)CSSCS(C)(=O)=O | CP(C)[CH]SSCS(C)(=O)=O + [H] | 92.4 |
| chloro | CS(=O)(=O)CSSCCl | CS(=O)(=O)CSS[CH]Cl + [H] | 94.3 |
| fluoromethyl | CS(=O)(=O)CSSCCF | CS(=O)(=O)CSS[CH]CF + [H] | 94.7 |
| tert-butyl | CC(C)(C)CSSCS(C)(=O)=O | CC(C)(C)[CH]SSCS(C)(=O)=O + [H] | 95.2 |
| isopropyl | CC(C)CSSCS(C)(=O)=O | CC(C)[CH]SSCS(C)(=O)=O + [H] | 95.4 |
| H | CSSCS(C)(=O)=O | [CH2]SSCS(C)(=O)=O + [H] | 96.5 |

Deprotonation enthalpy:

| substituent | molecule | product | deprotonation enthalpy (kcal/mol) |
| --- | --- | --- | --- |
| nitro | CC(=O)CCC[N+](=O)[O-] | CC(=O)CC[CH-][N+](=O)[O-] | 350.4 |
| formyl | CC(=O)CCCC=O | CC(=O)CC[CH-]C=O | 357.5 |
| carboxy | CC(=O)CCCC(=O)O | CC(=O)CC[CH-]C(=O)O | 362.9 |
| methoxycarbonyl | COC(=O)CCCC(C)=O | COC(=O)[CH-]CCC(C)=O | 365.2 |
| methylsulfonyl | CC(=O)CCCS(C)(=O)=O | CC(=O)CC[CH-]S(C)(=O)=O | 365.3 |
| carbamoyl | CC(=O)CCCC(N)=O | CC(=O)CC[CH-]C(N)=O | 367.0 |
| cyano | CC(=O)CCCC#N | CC(=O)CC[CH-]C#N | 370.3 |
| methylsulfinyl | CC(=O)CCCS(C)=O | CC(=O)CC[CH-]S(C)=O | 372.9 |